**Tautomers (calculated, isolated molecules, 298.15 K, ±2 kJ/mol)**

tautomer A                          tautomer B                          ΔH (A to B) (kJ/mol)  ΔG (A to B) (kJ/mol)  B at equilibrium (%)
COC(O)=CC(F)F                       COC(=O)CC(F)F                       -98.2                 -98.4                 >99
CC(=O)OCC(=O)N=C1C=CCC(=S)C1        CC(=O)OCC(=O)Nc1cccc(S)c1           -139.2                -139.3                >99
CC(=O)OCC(=O)N=C1C=CC=C(S)C1        CC(=O)OCC(=O)Nc1cccc(S)c1           -121.1                -120.3                >99
C=C(O)OC=C(O)Nc1cccc(S)c1           CC(=O)OCC(=O)Nc1cccc(S)c1           -211.6                -211.4                >99
CC(=O)OCC(O)=NC1=CC(=S)CC=C1        CC(=O)OCC(=O)Nc1cccc(S)c1           -145.5                -145.3                >99
CS(=O)(=O)C1=CC(=[N+]([O-])O)N=N1   CS(=O)(=O)c1cc([N+](=O)[O-])n[nH]1  -108.9                -110.1                >99
CS(=O)(=O)C1=CC([N+](=O)[O-])N=N1   CS(=O)(=O)c1cc([N+](=O)[O-])n[nH]1  -133.6                -131.6                >99
CS(=O)(=O)c1cc([N+](=O)[O-])[nH]n1  CS(=O)(=O)c1cc([N+](=O)[O-])n[nH]1  -2.0                  -2.6                  74
CC(=CO)S(C)=O                       CC(C=O)S(C)=O                       -4.5                  -8.2                  96
OC#CCCc1ccccc1                      O=C=CCCc1ccccc1                     -126.0                -122.2                >99
COOC(O)=C=[N+]([O-])O               COOC(=O)C[N+](=O)[O-]               -240.4                -238.2                >99
COOC(O)=C[N+](=O)[O-]               COOC(=O)C[N+](=O)[O-]               -38.3                 -42.4                 >99
COOC(=O)C=[N+]([O-])O               COOC(=O)C[N+](=O)[O-]               -23.8                 -28.2                 >99